Tautomers, calculated (isolated molecules, 298.15 K, ±1.5 kJ/mol):

tautomer A: tautomer B, ΔH (A to B) (kJ/mol), ΔG (A to B) (kJ/mol), B at equilibrium (%)
COCC=C(O)SC: COCCC(=O)SC, -74, -77, >99
O=C1C=C(O)OC1=O: O=C1C=C(O)C(=O)O1, -61, -60, >99
O=C1CC(=O)C(=O)O1: O=C1C=C(O)C(=O)O1, -18, -14, >99